Geometry, calculated (gas phase, Å, at the energy minimum)

**OC[C@](O)(NO)c1csc(C[C@H]2CCc3cc[nH]c32)n1, C13H17N3O3S**

Rotational constants (GHz): 0.465, 0.276, 0.223

37
C13H17N3O3S
O 1.2284 4.3388 0.4747
C 1.3383 3.2424 -0.4084
C 1.5368 1.9433 0.3719
O 0.4991 1.8613 1.3547
N 2.8142 2.0198 1.0337
O 2.9177 0.9983 2.0177
C 1.4837 0.7501 -0.5350
C 2.5373 -0.0118 -0.9378
S 1.9700 -1.2676 -1.9499
C 0.3519 -0.6930 -1.7614
C -0.8250 -1.4095 -2.3370
C -1.6360 -2.1695 -1.2624
C -0.7890 -3.1935 -0.4530
C -0.3685 -2.5162 0.8802
C -1.4006 -1.4375 1.0154
C -1.8028 -0.3936 1.8928
C -2.7392 0.3512 1.2044
N -2.9088 -0.1982 -0.0451
C -2.0949 -1.2884 -0.1504
N 0.2542 0.3681 -1.0093
H 0.5309 4.1071 1.0964
H 2.1985 3.4247 -1.0487
H 0.4449 3.1295 -1.0272
H -0.1979 1.2687 1.0358
H 2.8462 2.9055 1.5309
H 2.0561 1.0033 2.4602
H 3.5720 0.1056 -0.6691
H -1.4680 -0.6753 -2.8252
H -0.4936 -2.1168 -3.0984
H -2.4532 -2.6762 -1.7804
H 0.0677 -3.5516 -1.0250
H -1.4178 -4.0541 -0.2281
H -0.3595 -3.2328 1.7009
H 0.6357 -2.0882 0.8106
H -1.4809 -0.2038 2.9026
H -3.3234 1.1983 1.5181
H -3.5240 0.1616 -0.7492

**OC[C@](O)(NO)c1csc(C[C@@H]2CCc3cc[nH]c32)n1, C13H17N3O3S**

Rotational constants (GHz): 0.527, 0.206, 0.161

37
C13H17N3O3S
O -3.2979 3.2506 1.6641
C -2.4455 2.6500 2.6212
C -1.2967 1.8887 1.9632
O -0.3718 1.6403 2.9836
N -0.6433 2.6449 0.8853
O -0.4908 4.0104 1.3028
C -1.7207 0.6030 1.3015
C -2.9496 0.2646 0.8238
S -2.8641 -1.2795 0.0874
C -1.1801 -1.3687 0.4568
C -0.3145 -2.4873 -0.0213
C 0.3771 -2.1364 -1.3447
C 1.2207 -3.3195 -1.8895
C 2.4253 -2.7214 -2.6589
C 2.5467 -1.3680 -2.0256
C 3.3896 -0.2247 -2.0064
C 2.7300 0.7239 -1.2534
N 1.5243 0.2114 -0.8383
C 1.4283 -1.0722 -1.2965
N -0.7286 -0.3233 1.0923
H -2.8827 4.0748 1.3984
H -3.0430 1.9509 3.2017
H -2.0141 3.3852 3.2972
H 0.1831 0.9111 2.6807
H -1.3078 2.7152 0.1204
H 0.4435 4.0688 1.5123
H -3.8591 0.8394 0.8630
H -0.9146 -3.3890 -0.1556
H 0.4406 -2.6888 0.7390
H -0.4027 -1.8671 -2.0677
H 1.5966 -3.8832 -1.0332
H 0.6224 -3.9982 -2.4964
H 2.2080 -2.6420 -3.7269
H 3.3134 -3.3442 -2.5548
H 4.3534 -0.0945 -2.4677
H 3.0318 1.7143 -0.9619
H 0.8927 0.6605 -0.1959

**C[S@](=O)c1nccc(CC#N)n1, C7H7N3OS**

Rotational constants (GHz): 2.041, 0.440, 0.380

19
C7H7N3OS
C -1.1741 -2.3328 -2.1728
S -0.5304 -0.7267 -2.6782
O 0.8594 -0.9289 -3.1164
C -0.5112 -0.0619 -0.9869
N -1.7129 0.1049 -0.4369
C -1.7054 0.6381 0.7834
C -0.5293 1.0022 1.4306
C 0.6540 0.7843 0.7429
C 2.0199 1.1220 1.2868
C 1.9858 1.6773 2.6364
N 1.9202 2.1127 3.7046
N 0.6680 0.2472 -0.4835
H -0.4488 -2.7971 -1.5081
H -1.2822 -2.9164 -3.0831
H -2.1359 -2.1906 -1.6868
H -2.6685 0.7794 1.2557
H -0.5401 1.4348 2.4196
H 2.6313 0.2201 1.2797
H 2.5002 1.8314 0.6132

**N[C@H](Br)C(=O)NCCCl, C4H8BrClN2O**

Rotational constants (GHz): 1.986, 0.366, 0.352

17
C4H8BrClN2O
N 2.2677 1.3373 1.2926
C 1.3514 1.4672 0.2570
Br 0.4546 3.2990 0.1246
C 0.1937 0.5050 0.4670
O -0.1012 0.1211 1.5842
N -0.4621 0.1314 -0.6492
C -1.6014 -0.7534 -0.5752
C -1.2012 -2.2123 -0.5126
Cl -0.3664 -2.7036 -2.0132
H 1.8060 1.2267 2.1850
H 2.9768 2.0515 1.3108
H 1.8112 1.3930 -0.7219
H -0.1449 0.4589 -1.5429
H -2.1564 -0.5123 0.3312
H -2.2377 -0.5728 -1.4386
H -2.0744 -2.8496 -0.4092
H -0.5156 -2.3872 0.3104

**COP(=O)(OC)OCCCCCl, C6H14ClO4P**

Rotational constants (GHz): 1.204, 0.370, 0.349

26
C6H14ClO4P
C -1.5767 1.0768 3.2747
O -1.4861 0.0551 2.2709
P -0.9734 0.4544 0.8432
O 0.1726 1.3615 0.8167
O -2.2744 0.9951 0.1465
C -2.1431 1.6023 -1.1454
O -0.7529 -0.9290 0.1387
C 0.4911 -1.6398 0.3373
C 1.0639 -2.0209 -1.0078
C 1.4278 -0.8304 -1.8875
C 2.4346 0.1280 -1.2825
Cl 3.9685 -0.7030 -0.8602
H -1.7609 0.5666 4.2133
H -2.4044 1.7455 3.0486
H -0.6460 1.6367 3.3223
H -1.9483 0.8367 -1.8943
H -3.0890 2.0883 -1.3563
H -1.3370 2.3327 -1.1370
H 0.2586 -2.5227 0.9285
H 1.1819 -1.0118 0.8996
H 1.9516 -2.6294 -0.8287
H 0.3405 -2.6472 -1.5316
H 1.8075 -1.1976 -2.8414
H 0.5288 -0.2469 -2.1028
H 2.0643 0.5927 -0.3736
H 2.7005 0.9063 -1.9911

**CC(=O)N[C@]1(Cl)[C@H](CN[C@H]2CNCS2)C[C@@H]1OC(=O)c1ncon1, C13H18ClN5O4S**

Rotational constants (GHz): 0.235, 0.219, 0.147

42
C13H18ClN5O4S
C -1.4020 2.2203 1.3000
C -1.1761 0.8427 1.8611
O -2.0732 0.1027 2.2117
N 0.1387 0.4523 1.8910
C 0.5334 -0.8423 2.2908
Cl 0.4474 -1.0475 4.0880
C 1.9108 -1.3537 1.7755
C 2.5804 -0.5179 0.7005
N 1.7872 -0.3496 -0.5050
C 2.2289 0.7230 -1.3408
C 1.2458 0.9649 -2.4773
N 0.2264 1.8426 -1.9162
C 0.9102 3.0371 -1.4690
S 2.3072 2.4002 -0.4905
C 1.2228 -2.6686 1.3281
C -0.1623 -2.0664 1.6273
O -0.8068 -1.6755 0.4171
C -2.0702 -2.0900 0.2450
O -2.6682 -2.8697 0.9241
C -2.6506 -1.4569 -0.9753
N -3.9495 -1.6735 -1.3685
C -4.0139 -0.9530 -2.4340
O -2.8796 -0.3138 -2.7423
N -1.9631 -0.6623 -1.7511
H -1.3305 2.1518 0.2130
H -2.3928 2.5581 1.5841
H -0.6490 2.9257 1.6484
H 0.8478 1.1134 1.6090
H 2.6173 -1.4769 2.5921
H 3.5230 -1.0006 0.4291
H 2.8490 0.4534 1.1462
H 0.8035 -0.2182 -0.2973
H 3.2358 0.5190 -1.6991
H 0.7972 0.0234 -2.7873
H 1.7741 1.4218 -3.3239
H -0.4958 2.0536 -2.5933
H 1.3075 3.6508 -2.2847
H 0.2711 3.6454 -0.8324
H 1.3631 -2.9246 0.2816
H 1.4591 -3.5196 1.9605
H -0.8515 -2.6150 2.2565
H -4.8525 -0.8065 -3.0923